Reaction thermochemistry (computed, isolated molecules, 298.15 K, ±0.7 kcal/mol)

| reaction | type | heat of reaction (kcal/mol) |
| --- | --- | --- |
| CC(=O)NCNC(=O)NCBr + hydrogen chloride, Cl -> CC(=O)NCNC(=O)NCCl + hydrogen bromide, Br | exchange of bromine for chlorine | 2.2 |